# Acidities, computed (gas phase, 298.15 K, ±3 kJ/mol)

## CC(=O)Cc1cccc2ccccc12

| ion formed | atom | deprotonation enthalpy (kJ/mol) |
| --- | --- | --- |
| CC(=O)[CH-]c1cccc2ccccc12 | C | 1457 |
| [CH2-]C(=O)Cc1cccc2ccccc12 | C | 1516 |

## OB(OCCCc1ccc2c(c1)CCC2)c1nn[nH]n1

| ion formed | atom | deprotonation enthalpy (kJ/mol) |
| --- | --- | --- |
| OB(OCCCc1ccc2c(c1)CCC2)c1nn[n-]n1 | N | 1367 |
| [O-]B(OCCCc1ccc2c(c1)CCC2)c1nn[nH]n1 | O | 1454 |